Molecules in contact (computed, isolated molecules, best geometry found, against the relaxed molecules far apart, ±0.004 eV)

| pair | interaction energy (eV) |
| --- | --- |
| C[C@@H](Cl)C(F)F with acetaldehyde, CC=O | -0.186 |